Deprotonation enthalpies, computed (isolated molecules, 298.15 K, from a machine-learned potential, ±0.5 kcal/mol)

O=[N+]([O-])c1cccc(S)c1

| ion formed | atom | deprotonation enthalpy (kcal/mol) |
| --- | --- | --- |
| O=[N+]([O-])c1cccc([S-])c1 | S | 327.9 |

OCCc1cccc(C(F)(F)F)c1

| ion formed | atom | deprotonation enthalpy (kcal/mol) |
| --- | --- | --- |
| [O-]CCc1cccc(C(F)(F)F)c1 | O | 365.3 |